Isomers, computed (isolated molecules, 298.15 K)

C14H16O2 (±1.1 kJ/mol):

| isomer | enthalpy above the lowest of these (kJ/mol) |
| --- | --- |
| C=C(/C=C/c1ccc(OC)cc1)CC(C)=O | 0 |
| C=C(/C=C\c1ccc(OC)cc1)CC(C)=O | 20 |

C10H17N3O4S (±3 kJ/mol):

| isomer | enthalpy above the lowest of these (kJ/mol) |
| --- | --- |
| CC(C)(C)O[C@H](Cc1nnncc1O)S(C)(=O)=O | 0 |
| CC(C)[C@]1([N+](=O)[O-])C[C@H](S(N)(=O)=O)CC[C@@H]1C#N | 14 |